Electron affinities of radicals, computed (isolated molecules, 298.15 K, ±0.5 kcal/mol):

radical: anion, electron affinity (kcal/mol)
CC(=O)CC[C](C=O)N(C)C: CC(=O)CC[C-](C=O)N(C)C, 35.5
CS(=O)(=O)c1cc(-c2ccccc2)ccc1C[NH]: CS(=O)(=O)c1cc(-c2ccccc2)ccc1C[NH-], 41.0
CC(=O)[CH]CC(C=O)N(C)C: CC(=O)[CH-]CC(C=O)N(C)C, 44.7
[CH2]C(=O)NC1CC(=O)N(Br)C1: [CH2-]C(=O)NC1CC(=O)N(Br)C1, 47.2
[CH2]C(=O)CCC(C=O)N(C)C: [CH2-]C(=O)CCC(C=O)N(C)C, 48.8
[CH2]C(=O)Oc1ccc2nc(CN)[nH]c2c1: [CH2-]C(=O)Oc1ccc2nc(CN)[nH]c2c1, 50.1
O=C[CH]SCF: O=C[CH-]SCF, 51.5
CC(=O)NC1[CH]C(=O)N(Br)C1: CC(=O)NC1[CH-]C(=O)N(Br)C1, 57.7
[CH2]S(=O)(=O)c1cc(-c2ccccc2)ccc1CN: [CH2-]S(=O)(=O)c1cc(-c2ccccc2)ccc1CN, 59.8
Fc1ccc(C2=CC=N[N]2)cc1: Fc1ccc(-c2ccn[n-]2)cc1, 69.9
CC(=O)Oc1ccc2c(c1)[N]C(CN)=N2: CC(=O)Oc1ccc2nc(CN)[n-]c2c1, 76.3
CC(=O)[N]C1CC(=O)N(Br)C1: CC(=O)[N-]C1CC(=O)N(Br)C1, 77.4
CC(C=Cc1ccc([Si](C)(C)C)c(S([NH])(=O)=O)c1)C1CC(Cl)C1: CC(C=Cc1ccc([Si](C)(C)C)c(S([NH-])(=O)=O)c1)C1CC(Cl)C1, 82.7